## Calculated effects of one substituent (gas phase, 298.15 K, from a machine-learned potential, ±2 kJ/mol)

### Bond dissociation enthalpy

substituent: molecule; product; bond dissociation enthalpy (kJ/mol)
acetyl: CC(=O)c1cccc([N+](=O)[O-])c1; CC(=O)c1[c]c([N+](=O)[O-])ccc1 + [H]; 480
amino: Nc1cccc([N+](=O)[O-])c1; Nc1[c]c([N+](=O)[O-])ccc1 + [H]; 486
methylthio: CSc1cccc([N+](=O)[O-])c1; CSc1[c]c([N+](=O)[O-])ccc1 + [H]; 481
acetoxy: CC(=O)Oc1cccc([N+](=O)[O-])c1; CC(=O)Oc1[c]c([N+](=O)[O-])ccc1 + [H]; 487
isopropyl: CC(C)c1cccc([N+](=O)[O-])c1; CC(C)c1[c]c([N+](=O)[O-])ccc1 + [H]; 480
benzyl: O=[N+]([O-])c1cccc(Cc2ccccc2)c1; O=[N+]([O-])c1[c]c(Cc2ccccc2)ccc1 + [H]; 483
carbamoyl: NC(=O)c1cccc([N+](=O)[O-])c1; NC(=O)c1[c]c([N+](=O)[O-])ccc1 + [H]; 475
methyl: Cc1cccc([N+](=O)[O-])c1; Cc1[c]c([N+](=O)[O-])ccc1 + [H]; 482
formyl: O=Cc1cccc([N+](=O)[O-])c1; O=Cc1[c]c([N+](=O)[O-])ccc1 + [H]; 487
tert-butyl: CC(C)(C)c1cccc([N+](=O)[O-])c1; CC(C)(C)c1[c]c([N+](=O)[O-])ccc1 + [H]; 478
trifluoromethyl: O=[N+]([O-])c1cccc(C(F)(F)F)c1; O=[N+]([O-])c1[c]c(C(F)(F)F)ccc1 + [H]; 490
methoxy: COc1cccc([N+](=O)[O-])c1; COc1[c]c([N+](=O)[O-])ccc1 + [H]; 483
carboxy: O=C(O)c1cccc([N+](=O)[O-])c1; O=C(O)c1[c]c([N+](=O)[O-])ccc1 + [H]; 489
hydroxymethyl: O=[N+]([O-])c1cccc(CO)c1; O=[N+]([O-])c1[c]c(CO)ccc1 + [H]; 483
nitro: O=[N+]([O-])c1cccc([N+](=O)[O-])c1; O=[N+]([O-])c1[c]c([N+](=O)[O-])ccc1 + [H]; 497
phenyl: O=[N+]([O-])c1cccc(-c2ccccc2)c1; O=[N+]([O-])c1[c]c(-c2ccccc2)ccc1 + [H]; 482
chloro: O=[N+]([O-])c1cccc(Cl)c1; O=[N+]([O-])c1[c]c(Cl)ccc1 + [H]; 491
mercapto: O=[N+]([O-])c1cccc(S)c1; O=[N+]([O-])c1[c]c(S)ccc1 + [H]; 484
cyano: N#Cc1cccc([N+](=O)[O-])c1; N#Cc1[c]c([N+](=O)[O-])ccc1 + [H]; 492
fluoro: O=[N+]([O-])c1cccc(F)c1; O=[N+]([O-])c1[c]c(F)ccc1 + [H]; 495
ethyl: CCc1cccc([N+](=O)[O-])c1; CCc1[c]c([N+](=O)[O-])ccc1 + [H]; 482
methylsulfonyl: CS(=O)(=O)c1cccc([N+](=O)[O-])c1; CS(=O)(=O)c1[c]c([N+](=O)[O-])ccc1 + [H]; 490
bromo: O=[N+]([O-])c1cccc(Br)c1; O=[N+]([O-])c1[c]c(Br)ccc1 + [H]; 489
hydroxy: O=[N+]([O-])c1cccc(O)c1; O=[N+]([O-])c1[c]c(O)ccc1 + [H]; 487
acetamido: CC(=O)Nc1cccc([N+](=O)[O-])c1; CC(=O)Nc1[c]c([N+](=O)[O-])ccc1 + [H]; 485
dimethylamino: CN(C)c1cccc([N+](=O)[O-])c1; CN(C)c1[c]c([N+](=O)[O-])ccc1 + [H]; 477
aminomethyl: NCc1cccc([N+](=O)[O-])c1; NCc1[c]c([N+](=O)[O-])ccc1 + [H]; 484
cyclopropyl: O=[N+]([O-])c1cccc(C2CC2)c1; O=[N+]([O-])c1[c]c(C2CC2)ccc1 + [H]; 481
H: O=[N+]([O-])c1ccccc1; O=[N+]([O-])c1[c]cccc1 + [H]; 484
vinyl: C=Cc1cccc([N+](=O)[O-])c1; C=Cc1[c]c([N+](=O)[O-])ccc1 + [H]; 481
methoxycarbonyl: COC(=O)c1cccc([N+](=O)[O-])c1; COC(=O)c1[c]c([N+](=O)[O-])ccc1 + [H]; 488
ethynyl: C#Cc1cccc([N+](=O)[O-])c1; C#Cc1[c]c([N+](=O)[O-])ccc1 + [H]; 489

hydroxymethyl: O=Cc1cc(CO)n[nH]1; O=CC1=CC(CO)=N[N]1 + [H]; 454
phenyl: O=Cc1cc(-c2ccccc2)n[nH]1; O=CC1=CC(c2ccccc2)=N[N]1 + [H]; 429
dimethylamino: CN(C)c1cc(C=O)[nH]n1; CN(C)C1=N[N]C(C=O)=C1 + [H]; 374
cyano: N#Cc1cc(C=O)[nH]n1; N#CC1=N[N]C(C=O)=C1 + [H]; 467
methoxycarbonyl: COC(=O)c1cc(C=O)[nH]n1; COC(=O)C1=N[N]C(C=O)=C1 + [H]; 476
ethyl: CCc1cc(C=O)[nH]n1; CCC1=N[N]C(C=O)=C1 + [H]; 450
carboxy: O=Cc1cc(C(=O)O)n[nH]1; O=CC1=CC(C(=O)O)=N[N]1 + [H]; 475
vinyl: C=Cc1cc(C=O)[nH]n1; C=CC1=N[N]C(C=O)=C1 + [H]; 431
isopropyl: CC(C)c1cc(C=O)[nH]n1; CC(C)C1=N[N]C(C=O)=C1 + [H]; 450
acetoxy: CC(=O)Oc1cc(C=O)[nH]n1; CC(=O)OC1=N[N]C(C=O)=C1 + [H]; 439
ethynyl: C#Cc1cc(C=O)[nH]n1; C#CC1=N[N]C(C=O)=C1 + [H]; 445
aminomethyl: NCc1cc(C=O)[nH]n1; NCC1=N[N]C(C=O)=C1 + [H]; 457
amino: Nc1cc(C=O)[nH]n1; NC1=N[N]C(C=O)=C1 + [H]; 393
methoxy: COc1cc(C=O)[nH]n1; COC1=N[N]C(C=O)=C1 + [H]; 417
trifluoromethyl: O=Cc1cc(C(F)(F)F)n[nH]1; O=CC1=CC(C(F)(F)F)=N[N]1 + [H]; 480
hydroxy: O=Cc1cc(O)n[nH]1; O=CC1=CC(O)=N[N]1 + [H]; 421
mercapto: O=Cc1cc(S)n[nH]1; O=CC1=CC(S)=N[N]1 + [H]; 419
carbamoyl: NC(=O)c1cc(C=O)[nH]n1; NC(=O)C1=N[N]C(C=O)=C1 + [H]; 467
H: O=Cc1ccn[nH]1; O=CC1=CC=N[N]1 + [H]; 468
methylsulfonyl: CS(=O)(=O)c1cc(C=O)[nH]n1; CS(=O)(=O)C1=N[N]C(C=O)=C1 + [H]; 474
cyclopropyl: O=Cc1cc(C2CC2)n[nH]1; O=CC1=CC(C2CC2)=N[N]1 + [H]; 434
bromo: O=Cc1cc(Br)n[nH]1; O=CC1=CC(Br)=N[N]1 + [H]; 449
acetyl: CC(=O)c1cc(C=O)[nH]n1; CC(=O)C1=N[N]C(C=O)=C1 + [H]; 471
methylthio: CSc1cc(C=O)[nH]n1; CSC1=N[N]C(C=O)=C1 + [H]; 410
acetamido: CC(=O)Nc1cc(C=O)[nH]n1; CC(=O)NC1=N[N]C(C=O)=C1 + [H]; 419
fluoro: O=Cc1cc(F)n[nH]1; O=CC1=CC(F)=N[N]1 + [H]; 450
chloro: O=Cc1cc(Cl)n[nH]1; O=CC1=CC(Cl)=N[N]1 + [H]; 448
nitro: O=Cc1cc([N+](=O)[O-])n[nH]1; O=CC1=CC([N+](=O)[O-])=N[N]1 + [H]; 481
tert-butyl: CC(C)(C)c1cc(C=O)[nH]n1; CC(C)(C)C1=N[N]C(C=O)=C1 + [H]; 448
benzyl: O=Cc1cc(Cc2ccccc2)n[nH]1; O=CC1=CC(Cc2ccccc2)=N[N]1 + [H]; 452

### Proton affinity

substituent: molecule; product; proton affinity (kJ/mol)
cyano: C=CC(C#N)OC=N; C=CC(C#N)OC=[NH2+]; 886
2-thienyl: C=CC(OC=N)c1cccs1; C=CC(OC=[NH2+])c1cccs1; 945
dimethylphosphino: C=CC(OC=N)P(C)C; C=CC(OC=[NH2+])P(C)C; 938
methylthio: C=CC(OC=N)SC; C=CC(OC=[NH2+])SC; 937
ethynyl: C#CC(C=C)OC=N; C#CC(C=C)OC=[NH2+]; 927
trimethylsilyl: C=CC(OC=N)[Si](C)(C)C; C=CC(OC=[NH2+])[Si](C)(C)C; 947
methyl: C=CC(C)OC=N; C=CC(C)OC=[NH2+]; 938
methoxymethyl: C=CC(COC)OC=N; C=CC(COC)OC=[NH2+]; 958
4-chlorophenyl: C=CC(OC=N)c1ccc(Cl)cc1; C=CC(OC=[NH2+])c1ccc(Cl)cc1; 933
4-methoxyphenyl: C=CC(OC=N)c1ccc(OC)cc1; C=CC(OC=[NH2+])c1ccc(OC)cc1; 955
methylsulfonyl: C=CC(OC=N)S(C)(=O)=O; C=CC(OC=[NH2+])S(C)(=O)=O; 912
4-methylphenyl: C=CC(OC=N)c1ccc(C)cc1; C=CC(OC=[NH2+])c1ccc(C)cc1; 947
4-aminophenyl: C=CC(OC=N)c1ccc(N)cc1; C=CC(OC=[NH2+])c1ccc(N)cc1; 965
allyl: C=CCC(C=C)OC=N; C=CCC(C=C)OC=[NH2+]; 940
propargyl: C#CCC(C=C)OC=N; C#CCC(C=C)OC=[NH2+]; 937
2-hydroxyethyl: C=CC(CCO)OC=N; C=CC(CCO)OC=[NH2+]; 949
4-nitrophenyl: C=CC(OC=N)c1ccc([N+](=O)[O-])cc1; C=CC(OC=[NH2+])c1ccc([N+](=O)[O-])cc1; 910
benzyl: C=CC(Cc1ccccc1)OC=N; C=CC(Cc1ccccc1)OC=[NH2+]; 954
methoxy: C=CC(OC)OC=N; C=CC(OC)OC=[NH2+]; 945
acetyl: C=CC(OC=N)C(C)=O; C=CC(OC=[NH2+])C(C)=O; 934
cyanomethyl: C=CC(CC#N)OC=N; C=CC(CC#N)OC=[NH2+]; 914
mercapto: C=CC(S)OC=N; C=CC(S)OC=[NH2+]; 916
ethyl: C=CC(CC)OC=N; C=CC(CC)OC=[NH2+]; 941
phenoxy: C=CC(OC=N)Oc1ccccc1; C=CC(OC=[NH2+])Oc1ccccc1; 943
4-(trifluoromethyl)phenyl: C=CC(OC=N)c1ccc(C(F)(F)F)cc1; C=CC(OC=[NH2+])c1ccc(C(F)(F)F)cc1; 921
isopropyl: C=CC(OC=N)C(C)C; C=CC(OC=[NH2+])C(C)C; 944
carboxymethyl: C=CC(CC(=O)O)OC=N; C=CC(CC(=O)O)OC=[NH2+]; 949
H: C=CCOC=N; C=CCOC=[NH2+]; 923
hydroxymethyl: C=CC(CO)OC=N; C=CC(CO)OC=[NH2+]; 944
difluoromethyl: C=CC(OC=N)C(F)F; C=CC(OC=[NH2+])C(F)F; 909
fluoro: C=CC(F)OC=N; C=CC(F)OC=[NH2+]; 905
formyl: C=CC(C=O)OC=N; C=CC(C=O)OC=[NH2+]; 924
carbamoyl: C=CC(OC=N)C(N)=O; C=CC(OC=[NH2+])C(N)=O; 948
trifluoromethoxy: C=CC(OC=N)OC(F)(F)F; C=CC(OC=[NH2+])OC(F)(F)F; 903
chloro: C=CC(Cl)OC=N; C=CC(Cl)OC=[NH2+]; 904
bromo: C=CC(Br)OC=N; C=CC(Br)OC=[NH2+]; 902
fluoromethyl: C=CC(CF)OC=N; C=CC(CF)OC=[NH2+]; 931
cyclobutyl: C=CC(OC=N)C1CCC1; C=CC(OC=[NH2+])C1CCC1; 947
methoxycarbonyl: C=CC(OC=N)C(=O)OC; C=CC(OC=[NH2+])C(=O)OC; 933
chloromethyl: C=CC(CCl)OC=N; C=CC(CCl)OC=[NH2+]; 930